# Computed bond strengths of CC(=O)OCNC(=O)CN(C)C (isolated molecules, 298.15 K, machine-learned potential, ±0.5 kcal/mol)

{"bond": "N-H", "radicals_formed": "CC(=O)OC[N]C(=O)CN(C)C + hydrogen atom ([H])", "bond_dissociation_enthalpy_kcal_per_mol": 114.5}
{"bond": "C-N", "radicals_formed": "[CH2]OC(C)=O + CN(C)CC([NH])=O", "bond_dissociation_enthalpy_kcal_per_mol": 103.0}
{"bond": "C-O", "radicals_formed": "acetyl radical (C[C]=O) + CN(C)CC(=O)NC[O]", "bond_dissociation_enthalpy_kcal_per_mol": 100.6}
{"bond": "C-N", "radicals_formed": "CC(=O)OC[NH] + CN(C)C[C]=O", "bond_dissociation_enthalpy_kcal_per_mol": 100.2}
{"bond": "C-H", "radicals_formed": "[CH2]C(=O)OCNC(=O)CN(C)C + hydrogen atom ([H])", "bond_dissociation_enthalpy_kcal_per_mol": 98.5}
{"bond": "C-H", "radicals_formed": "CC(=O)O[CH]NC(=O)CN(C)C + hydrogen atom ([H])", "bond_dissociation_enthalpy_kcal_per_mol": 98.3}
{"bond": "C-C", "radicals_formed": "methyl radical ([CH3]) + CN(C)CC(=O)NCO[C]=O", "bond_dissociation_enthalpy_kcal_per_mol": 94.5}
{"bond": "C-H", "radicals_formed": "[CH2]N(C)CC(=O)NCOC(C)=O + hydrogen atom ([H])", "bond_dissociation_enthalpy_kcal_per_mol": 93.7}
{"bond": "C-H", "radicals_formed": "CC(=O)OCNC(=O)[CH]N(C)C + hydrogen atom ([H])", "bond_dissociation_enthalpy_kcal_per_mol": 89.0}
{"bond": "C-O", "radicals_formed": "CC([O])=O + [CH2]NC(=O)CN(C)C", "bond_dissociation_enthalpy_kcal_per_mol": 85.6}
{"bond": "C-C", "radicals_formed": "CC(=O)OCN[C]=O + [CH2]N(C)C", "bond_dissociation_enthalpy_kcal_per_mol": 82.3}
{"bond": "C-N", "radicals_formed": "C[N]CC(=O)NCOC(C)=O + methyl radical ([CH3])", "bond_dissociation_enthalpy_kcal_per_mol": 78.7}
{"bond": "C-N", "radicals_formed": "[CH2]C(=O)NCOC(C)=O + C[N]C", "bond_dissociation_enthalpy_kcal_per_mol": 78.0}